Calculated positions (Å), relaxed molecules. Atoms in the order of the SMILES, hydrogens last

23
C8H13FO
F 2.649 -0.047 1.367
C 2.311 1.212 0.876
C 0.866 1.228 0.445
C -0.108 0.974 1.612
C -1.247 0.177 0.989
C -0.513 -0.763 0.030
C -1.437 -1.457 -0.929
C -1.099 -1.721 -2.325
O -1.994 -0.658 -1.978
C 0.541 0.144 -0.613
H 2.980 1.419 0.040
H 2.499 1.930 1.675
H 0.682 2.218 0.023
H -0.432 1.898 2.088
H 0.389 0.364 2.369
H -1.903 0.831 0.410
H -1.856 -0.352 1.723
H -0.009 -1.533 0.623
H -2.168 -2.114 -0.466
H -1.559 -2.553 -2.842
H -0.139 -1.396 -2.706
H 1.431 -0.411 -0.907
H 0.117 0.608 -1.504

Bonds of each atom but hydrogen, with their lengths:
F1: C2 1.393
C2: F1 1.393, C3 1.508, H11 1.091, H12 1.091
C3: C2 1.508, C4 1.541, C10 1.549, H13 1.092
C4: C3 1.541, C5 1.523, H14 1.089, H15 1.092
C5: C4 1.523, C6 1.530, H16 1.092, H17 1.091
C6: C5 1.530, C7 1.502, C10 1.532, H18 1.095
C7: C6 1.502, C8 1.460, O9 1.431, H19 1.086
C8: C7 1.460, O9 1.432, H20 1.082, H21 1.083
O9: C7 1.431, C8 1.432
C10: C3 1.549, C6 1.532, H22 1.089, H23 1.090

SMILES: FC[C@@H]1CC[C@@H]([C@@H]2CO2)C1

---

31
C13H15NO2
C 1.216 -0.222 2.606
C 0.487 0.622 1.871
C 1.110 1.763 1.123
C -1.012 0.488 1.722
C -1.701 -0.240 2.870
O -1.640 -1.640 2.547
C -1.454 -1.801 1.213
O -1.363 -2.880 0.710
C -1.420 -0.433 0.544
C -0.618 -0.352 -0.718
C 0.554 -1.083 -0.905
C 1.318 -0.923 -2.052
C 0.928 -0.030 -3.052
N 1.728 0.169 -4.179
C -0.250 0.697 -2.876
C -1.008 0.530 -1.725
H 2.289 -0.104 2.670
H 0.777 -1.048 3.147
H 0.891 1.697 0.057
H 2.190 1.772 1.254
H 0.710 2.714 1.479
H -1.442 1.482 1.589
H -1.210 -0.104 3.829
H -2.750 0.048 2.950
H -2.467 -0.210 0.308
H 0.872 -1.791 -0.154
H 2.224 -1.502 -2.178
H 1.228 0.506 -4.984
H 2.309 -0.618 -4.415
H -0.573 1.390 -3.641
H -1.922 1.100 -1.610

Bonds of each atom but hydrogen, with their lengths:
C1: C2 1.336, H17 1.081, H18 1.081
C2: C1 1.336, C3 1.500, C4 1.512
C3: C2 1.500, H19 1.090, H20 1.088, H21 1.091
C4: C2 1.512, C5 1.524, C9 1.550, H22 1.091
C5: C4 1.524, O6 1.438, H23 1.086, H24 1.091
O6: C5 1.438, C7 1.356
C7: O6 1.356, O8 1.194, C9 1.523
O8: C7 1.194
C9: C4 1.550, C7 1.523, C10 1.497, H25 1.096
C10: C9 1.497, C11 1.394, C16 1.394
C11: C10 1.394, C12 1.387, H26 1.080
C12: C11 1.387, C13 1.396, H27 1.083
C13: C12 1.396, N14 1.396, C15 1.395
N14: C13 1.396, H28 1.006, H29 1.006
C15: C13 1.395, C16 1.388, H30 1.082
C16: C10 1.394, C15 1.388, H31 1.083

Double bonds: C1=C2, C7=O8
Aromatic bonds: C10:C11, C10:C16, C11:C12, C12:C13, C13:C15, C15:C16

SMILES: C=C(C)[C@@H]1COC(=O)[C@@H]1c1ccc(N)cc1

---

18
C7H8N2O
N 2.392 2.030 2.692
C 1.451 1.544 2.230
C 0.263 0.940 1.618
C 0.117 1.335 0.176
C 0.222 0.505 -0.865
O 0.020 0.905 -2.158
C 0.516 -0.959 -0.831
C -0.755 -1.792 -1.046
C -1.679 -1.626 0.078
N -2.361 -1.463 0.996
H -0.611 1.261 2.185
H 0.321 -0.139 1.739
H -0.098 2.381 -0.014
H -0.239 1.830 -2.167
H 1.214 -1.180 -1.638
H 0.992 -1.242 0.105
H -1.256 -1.480 -1.962
H -0.510 -2.849 -1.140

Bonds of each atom but hydrogen, with their lengths:
N1: C2 1.155
C2: N1 1.155, C3 1.467
C3: C2 1.467, C4 1.502, H11 1.090, H12 1.087
C4: C3 1.502, C5 1.336, H13 1.085
C5: C4 1.336, O6 1.368, C7 1.494
O6: C5 1.368, H14 0.961
C7: C5 1.494, C8 1.535, H15 1.090, H16 1.088
C8: C7 1.535, C9 1.464, H17 1.090, H18 1.089
C9: C8 1.464, N10 1.155
N10: C9 1.155

Double bond: C4=C5
Triple bonds: N1#C2, C9#N10

SMILES: N#CC/C=C(/O)CCC#N